Proton affinities, computed (isolated molecules, 298.15 K, ±0.5 kcal/mol)

**O=C=NCB(O)O**

ion formed	atom	proton affinity (kcal/mol)
O=C=[NH+]CB(O)O	N	191.2
O=C=NCB(O)[OH2+]	O	179.6
OB(O)CN=C=[OH+]	O	178.6

**NCN=CCS**

ion formed	atom	proton affinity (kcal/mol)
NC[NH+]=CCS	N	227.2
[NH3+]CN=CCS	N	216.3

**COCC=CCC(=O)O**

ion formed	atom	proton affinity (kcal/mol)
COCC=CCC(O)=[OH+]	O	213.0
C[OH+]CC=CCC(=O)O	O	204.5

**O=C=CCB(O)O**

ion formed	atom	proton affinity (kcal/mol)
O=C=CCB(O)[OH2+]	O	182.8
OB(O)CC=C=[OH+]	O	172.6

**COC(=O)CC(C)Cl**

ion formed	atom	proton affinity (kcal/mol)
COC(=[OH+])CC(C)Cl	O	201.6
C[OH+]C(=O)CC(C)Cl	O	183.8

**c1ncc2c(n1)SC2**

ion formed	atom	proton affinity (kcal/mol)
c1nc2c(c[nH+]1)CS2	N	218.6
c1ncc2c([nH+]1)SC2	N	213.9
c1ncc2c(n1)[SH+]C2	S	181.9

**C=CCC=CC(=O)CN**

ion formed	atom	proton affinity (kcal/mol)
C=CCC=CC(=O)C[NH3+]	N	221.9
C=CCC=CC(=[OH+])CN	O	218.2